Computed positions (Å), a molecule relaxed and distorted. Atoms in the order of the SMILES, hydrogens last

C#CC/C=C/C(=O)CO

2.778 eV higher:
| atom | x (Å) | y (Å) | z (Å) |
| --- | --- | --- | --- |
| C1 | 0.509 | -2.678 | 2.150 |
| C2 | 1.198 | -1.700 | 1.852 |
| C3 | 1.997 | -0.550 | 1.438 |
| C4 | 1.373 | 0.213 | 0.267 |
| C5 | 0.047 | 0.179 | -0.057 |
| C6 | -0.523 | 1.029 | -1.090 |
| O7 | -0.044 | 2.192 | -1.388 |
| C8 | -1.855 | 0.858 | -1.638 |
| O9 | -2.450 | 1.676 | -2.387 |
| H10 | -0.046 | -3.439 | 2.603 |
| H11 | 2.826 | -0.875 | 0.889 |
| H12 | 2.251 | 0.125 | 2.247 |
| H13 | 1.877 | 1.141 | 0.178 |
| H14 | -0.765 | -0.671 | 0.064 |
| H15 | -2.009 | -0.317 | -1.955 |
| H16 | -2.634 | 0.773 | -0.694 |
| H17 | -1.711 | 2.239 | -2.464 |

Relaxed:
| atom | x (Å) | y (Å) | z (Å) |
| --- | --- | --- | --- |
| C1 | 0.493 | -2.616 | 2.244 |
| C2 | 1.162 | -1.693 | 1.854 |
| C3 | 1.958 | -0.568 | 1.374 |
| C4 | 1.262 | 0.305 | 0.372 |
| C5 | 0.024 | 0.121 | -0.088 |
| C6 | -0.562 | 1.051 | -1.075 |
| O7 | 0.026 | 2.015 | -1.526 |
| C8 | -1.972 | 0.758 | -1.530 |
| O9 | -2.416 | 1.703 | -2.456 |
| H10 | -0.087 | -3.432 | 2.596 |
| H11 | 2.884 | -0.943 | 0.930 |
| H12 | 2.264 | 0.048 | 2.222 |
| H13 | 1.826 | 1.153 | 0.001 |
| H14 | -0.580 | -0.711 | 0.253 |
| H15 | -1.990 | -0.250 | -1.958 |
| H16 | -2.618 | 0.742 | -0.645 |
| H17 | -1.678 | 2.317 | -2.569 |